Heats of reaction, calculated (isolated molecules, 298.15 K, from a machine-learned potential, ±3 kJ/mol):

| reaction | type | reaction enthalpy (kJ/mol) |
| --- | --- | --- |
| CN(CCl)C1(C)CC1N + Cl → CN(C)C1(C)CC1N + ClCl | reverse of the chlorination of a saturated carbon | 140.7 |
| CN(C)C1(C)C(N)C1Cl + Cl → CN(C)C1(C)CC1N + ClCl | reverse of the chlorination of a saturated carbon | 119.5 |